Electron affinities of radicals, calculated (isolated molecules, 298.15 K, from a machine-learned potential, ±0.6 kcal/mol):

radical	anion	electron affinity (kcal/mol)
N#CC([O])(F)Cc1ccccc1	N#CC([O-])(F)Cc1ccccc1	89.9
N#CC([O])(O)Cc1ccc(C(F)(F)F)cc1	N#CC([O-])(O)Cc1ccc(C(F)(F)F)cc1	90.1